Computed heats of reaction (isolated molecules, 298.15 K, from a machine-learned potential, ±0.6 kcal/mol)

reaction	reaction enthalpy (kcal/mol)
N#Cc1cc(Cl)on1 + O[N+](=O)[O-] -> N#Cc1noc(Cl)c1[N+](=O)[O-] + O	-17.1
N#Cc1cc(Cl)on1 + O -> NC(=O)c1cc(Cl)on1	-24.8
N#Cc1cc(Cl)on1 + ClCl -> N#Cc1noc(Cl)c1Cl + Cl	-22.6